Conformers of C=CC/C(=N/c1ncnnc1O)c1nsc2c(Cl)nncc12 (calculated, gas phase, atoms numbered as in the SMILES, hydrogens last, from a machine-learned potential, ±0.1 kcal/mol)

conformer  shape                                                                                           energy above the lowest (kcal/mol)
1          C1-C2-C3-C4 -110°; C2-C3-C4-N5 119°; C4-N5-C6-N7 -56°; N10-C11-O12-H29 -1°; C3-C4-C13-N14 -50°  0.00
2          C1-C2-C3-C4 107°; C2-C3-C4-N5 113°; C4-N5-C6-N7 116°; N10-C11-O12-H29 1°; C3-C4-C13-N14 -52°    0.05
3          C1-C2-C3-C4 116°; C2-C3-C4-N5 123°; C4-N5-C6-N7 124°; N10-C11-O12-H29 2°; C3-C4-C13-N14 130°    1.23